Conformers (calculated, gas phase, atoms numbered as in the SMILES, hydrogens last, from a machine-learned potential, ±0.4 kJ/mol)

C[C@H]1NC[C@@]2(C)C[C@H](CNc3nc([Si](C)(C)C)n[nH]3)C[C@@H]2N1:

conformer: shape | energy above the lowest (kJ/mol)
- 1: C7-C8-C9-N10 -180°; C8-C9-N10-C11 -72°; C9-N10-C11-N12 -17°; N12-C13-Si14-C15 -175°; C1 on C2 axial; C6 on C5 axial; C7 on C5 equatorial; C20 on C21 equatorial | 0.0
- 2: C7-C8-C9-N10 -63°; C8-C9-N10-C11 -78°; C9-N10-C11-N12 141°; N12-C13-Si14-C15 -174°; C1 on C2 axial; C6 on C5 axial; C7 on C5 equatorial; C20 on C21 equatorial | 1.9
- 3: C7-C8-C9-N10 180°; C8-C9-N10-C11 -64°; C9-N10-C11-N12 146°; N12-C13-Si14-C15 176°; C1 on C2 axial; C6 on C5 axial; C7 on C5 equatorial; C20 on C21 equatorial | 2.3
- 4: C7-C8-C9-N10 -179°; C8-C9-N10-C11 170°; C9-N10-C11-N12 -15°; N12-C13-Si14-C15 -63°; C1 on C2 axial; C6 on C5 axial; C7 on C5 equatorial; C20 on C21 equatorial | 3.1
- 5: C7-C8-C9-N10 178°; C8-C9-N10-C11 178°; C9-N10-C11-N12 -157°; N12-C13-Si14-C15 -174°; C1 on C2 axial; C6 on C5 axial; C7 on C5 equatorial; C20 on C21 equatorial | 3.1

O=C(CCF)O/N=C/c1ccc(C(F)(F)F)cc1:

- 1: O1-C2-C3-C4 -38°; C2-C3-C4-F5 -70°; O1-C2-O6-N7 -4°; C2-O6-N7-C8 172°; N7-C8-C9-C10 179° | 0.0
- 2: O1-C2-C3-C4 0°; C2-C3-C4-F5 -180°; O1-C2-O6-N7 0°; C2-O6-N7-C8 -180°; N7-C8-C9-C10 180° | 0.1
- 3: O1-C2-C3-C4 -39°; C2-C3-C4-F5 -69°; O1-C2-O6-N7 -2°; C2-O6-N7-C8 176°; N7-C8-C9-C10 179° | 0.2
- 4: O1-C2-C3-C4 1°; C2-C3-C4-F5 -180°; O1-C2-O6-N7 -179°; C2-O6-N7-C8 -179°; N7-C8-C9-C10 1° | 0.5
- 5: O1-C2-C3-C4 -10°; C2-C3-C4-F5 -74°; O1-C2-O6-N7 -176°; C2-O6-N7-C8 -179°; N7-C8-C9-C10 180° | 3.8

CC(=O)N/C(=C\C(C)(C)C)C1CC1:

- 1: C1-C2-N4-C5 167°; C2-N4-C5-C6 68°; C5-C6-C7-C8 136°; N4-C5-C11-C12 -149° | 0.0
- 2: C1-C2-N4-C5 165°; C2-N4-C5-C6 68°; C5-C6-C7-C8 16°; N4-C5-C11-C12 -78° | 0.4
- 3: C1-C2-N4-C5 176°; C2-N4-C5-C6 152°; C5-C6-C7-C8 -175°; N4-C5-C11-C12 -72° | 0.9
- 4: C1-C2-N4-C5 -180°; C2-N4-C5-C6 -143°; C5-C6-C7-C8 -6°; N4-C5-C11-C12 142° | 3.8
- 5: C1-C2-N4-C5 0°; C2-N4-C5-C6 141°; C5-C6-C7-C8 -170°; N4-C5-C11-C12 -58° | 7.9

CS[C@H]1CN[C@H](N(C)C(=O)O)C[C@H]1Oc1ccccn1:

- 1: C1-S2-C3-C4 167°; N5-C6-N7-C8 -66°; C6-N7-C9-O10 177°; N7-C9-O11-H32 180°; C12-C13-O14-C15 -137°; S2 on C3 equatorial; N7 on C6 equatorial; O14 on C13 axial | 0.0
- 2: C1-S2-C3-C4 167°; N5-C6-N7-C8 104°; C6-N7-C9-O10 -6°; N7-C9-O11-H32 179°; C12-C13-O14-C15 -137°; S2 on C3 equatorial; N7 on C6 equatorial; O14 on C13 axial; hydrogen bond N5-H···O10 2.23 Å | 0.2
- 3: C1-S2-C3-C4 85°; N5-C6-N7-C8 150°; C6-N7-C9-O10 -155°; N7-C9-O11-H32 6°; C12-C13-O14-C15 -82°; S2 on C3 equatorial; N7 on C6 equatorial; O14 on C13 axial; hydrogen bond O11-H···N5 1.78 Å | 1.3
- 4: C1-S2-C3-C4 -50°; N5-C6-N7-C8 100°; C6-N7-C9-O10 -7°; N7-C9-O11-H32 179°; C12-C13-O14-C15 -82°; S2 on C3 equatorial; N7 on C6 equatorial; O14 on C13 axial; hydrogen bond N5-H···O10 2.25 Å | 3.8
- 5: C1-S2-C3-C4 81°; N5-C6-N7-C8 -148°; C6-N7-C9-O10 155°; N7-C9-O11-H32 -10°; C12-C13-O14-C15 -81°; S2 on C3 equatorial; N7 on C6 equatorial; O14 on C13 axial; hydrogen bond O11-H···N5 1.74 Å | 10.3

CS[C@H]1CN[C@H](N(C)C(=O)O)C[C@@H]1Oc1ccccn1:

- 1: C1-S2-C3-C4 70°; N5-C6-N7-C8 -70°; C6-N7-C9-O10 180°; N7-C9-O11-H32 179°; C12-C13-O14-C15 84°; S2 on C3 equatorial; N7 on C6 equatorial; O14 on C13 equatorial | 0.0
- 2: C1-S2-C3-C4 78°; N5-C6-N7-C8 -63°; C6-N7-C9-O10 -5°; N7-C9-O11-H32 179°; C12-C13-O14-C15 139°; S2 on C3 equatorial; N7 on C6 equatorial; O14 on C13 equatorial | 1.0
- 3: C1-S2-C3-C4 -76°; N5-C6-N7-C8 105°; C6-N7-C9-O10 -6°; N7-C9-O11-H32 179°; C12-C13-O14-C15 87°; S2 on C3 equatorial; N7 on C6 equatorial; O14 on C13 equatorial; hydrogen bond N5-H···O10 2.22 Å | 1.9
- 4: C1-S2-C3-C4 69°; N5-C6-N7-C8 107°; C6-N7-C9-O10 -5°; N7-C9-O11-H32 179°; C12-C13-O14-C15 84°; S2 on C3 equatorial; N7 on C6 equatorial; O14 on C13 equatorial; hydrogen bond N5-H···O10 2.20 Å | 2.3
- 5: C1-S2-C3-C4 159°; N5-C6-N7-C8 -63°; C6-N7-C9-O10 -6°; N7-C9-O11-H32 179°; C12-C13-O14-C15 -62°; S2 on C3 equatorial; N7 on C6 equatorial; O14 on C13 equatorial | 6.2

CS[C@H]1CN[C@@H](N(C)C(=O)O)C[C@H]1Oc1ccccn1:

- 1: C1-S2-C3-C4 154°; N5-C6-N7-C8 -150°; C6-N7-C9-O10 155°; N7-C9-O11-H32 -5°; C12-C13-O14-C15 -160°; S2 on C3 axial; N7 on C6 equatorial; O14 on C13 equatorial; hydrogen bond O11-H···N5 1.81 Å | 0.0
- 2: C1-S2-C3-C4 79°; N5-C6-N7-C8 61°; C6-N7-C9-O10 5°; N7-C9-O11-H32 -179°; C12-C13-O14-C15 -78° | 18.7
- 3: C1-S2-C3-C4 80°; N5-C6-N7-C8 65°; C6-N7-C9-O10 1°; N7-C9-O11-H32 -179°; C12-C13-O14-C15 -77° | 18.7
- 4: C1-S2-C3-C4 -70°; N5-C6-N7-C8 49°; C6-N7-C9-O10 4°; N7-C9-O11-H32 -179°; C12-C13-O14-C15 -165° | 24.3
- 5: C1-S2-C3-C4 -99°; N5-C6-N7-C8 149°; C6-N7-C9-O10 -155°; N7-C9-O11-H32 11°; C12-C13-O14-C15 -81°; S2 on C3 axial; N7 on C6 equatorial; O14 on C13 equatorial; hydrogen bond O11-H···N5 1.74 Å | 26.5